**Bond dissociation enthalpies of NC=CCO (computed, isolated molecules, 298.15 K, machine-learned potential, ±1.7 kJ/mol)**

| bond | radicals formed | bond dissociation enthalpy (kJ/mol) |
| --- | --- | --- |
| C-N | [NH2] + [CH]=CCO | 433.0 |
| C-C | [CH]=CN + [CH2]O | 418.9 |
| C-O | [CH2]C=CN + [OH] | 325.6 |
| N-H | [NH]C=CCO + [H] | 373.0 |
| C-H | N[C]=CCO + [H] | 452.3 |
| C-H | NC=[C]CO + [H] | 468.0 |
| C-H | NC=C[CH]O + [H] | 335.2 |
| O-H | NC=CC[O] + [H] | 436.1 |